**Deprotonation enthalpies of CSCNC(=O)c1ccccc1 (computed, gas phase, 298.15 K, machine-learned potential, ±0.5 kcal/mol)**

ion formed	atom	deprotonation enthalpy (kcal/mol)
CSC[N-]C(=O)c1ccccc1	N	346.9